Geometry and vibrations of CC(C)CNS(=O)(=O)CBr, C5H12BrNO2S (computed, isolated molecules, Å, at the energy minimum)

Vibrational wavenumbers, cm⁻¹: 25, 38, 85, 102, 134, 181, 220, 225, 253, 287, 319, 336, 404, 419, 493, 513, 540, 620, 679, 775, 831, 852, 899, 937, 943, 974, 986, 1104, 1112, 1163, 1181, 1187, 1211, 1234, 1278, 1336, 1382, 1399, 1406, 1412, 1428, 1434, 1465, 1495, 1497, 1512, 1514, 1520, 3003, 3011, 3032, 3036, 3096, 3105, 3108, 3110, 3120, 3131, 3189, 3562
Zero-point energy: 471.6 kJ/mol
Entropy at 298.15 K (vibrations below 60 cm^-1 counted as 60): 464.9 J/(mol K)
Rotational constants (GHz): 1.122, 0.466, 0.369

22
CC(C)CNS(=O)(=O)CBr C5H12BrNO2S
C -1.63 1.77 -0.35
C -1.49 0.25 -0.44
C -2.66 -0.45 0.24
C -0.19 -0.23 0.17
N 0.96 0.31 -0.56
S 2.42 0.32 0.14
O 3.34 0.80 -0.84
O 2.30 0.92 1.43
C 2.83 -1.38 0.49
Br 2.72 -2.50 -1.07
H -2.54 2.10 -0.83
H -0.78 2.27 -0.81
H -1.67 2.07 0.70
H -1.49 -0.03 -1.50
H -2.69 -0.19 1.30
H -2.58 -1.53 0.16
H -3.61 -0.14 -0.20
H -0.11 0.12 1.20
H -0.17 -1.33 0.18
H 1.03 0.03 -1.53
H 2.14 -1.76 1.24
H 3.85 -1.40 0.86